Tautomeric equilibria, calculated (isolated molecules, 298.15 K, from a machine-learned potential, ±0.02 eV)

tautomer A: tautomer B | ΔH (A to B) (eV) | ΔG (A to B) (eV)
C=Cc1ccc2ccc(=O)cc-2[nH]1: C=Cc1ccc2ccc(O)cc2n1 | -0.586 | -0.573
C=Cc1ccc2c(n1)CC(=O)C=C2: C=Cc1ccc2ccc(O)cc2n1 | -0.386 | -0.359
C=Cc1ccc2ccc(=O)[nH]c2c1: C=Cc1ccc2ccc(O)nc2c1 | 0.115 | 0.124
C=Cc1ccc2c(c1)=NC(=O)CC=2: C=Cc1ccc2ccc(O)nc2c1 | -1.483 | -1.443
C=Cc1ccc2ccc(OC(=C)O)cc2n1: C=Cc1ccc2ccc(OC(C)=O)cc2n1 | -1.064 | -1.085
C=Cc1ccc2c(c1)=NC(=S)CC=2: C=Cc1ccc2ccc(S)nc2c1 | -1.643 | -1.628
C=Cc1ccc2ccc(=S)[nH]c2c1: C=Cc1ccc2ccc(S)nc2c1 | 0.090 | 0.078